Conformers (calculated, isolated molecules, atoms numbered as in the SMILES, hydrogens last, ±0.004 eV)

c1cnnc(/N=N/[C@H]2CCCc3[nH]nnc3S2)c1:

conformer: shape | relative energy (eV)
1: N4-C5-N6-N7 145°; N6-N7-C8-C9 120° | 0.000
2: N4-C5-N6-N7 147°; N6-N7-C8-C9 119° | 0.000
3: N4-C5-N6-N7 156°; N6-N7-C8-C9 106° | 0.073
4: N4-C5-N6-N7 45°; N6-N7-C8-C9 117° | 0.074
5: N4-C5-N6-N7 46°; N6-N7-C8-C9 128° | 0.099

c1cnnc(N[C@H]2CCCCO2)c1:

1: N4-C5-N6-C7 -161°; C5-N6-C7-C8 163°; N6 on C7 axial | 0.000
2: N4-C5-N6-C7 -15°; C5-N6-C7-C8 88°; N6 on C7 equatorial | 0.069
3: N4-C5-N6-C7 -17°; C5-N6-C7-C8 82°; N6 on C7 axial | 0.134
4: N4-C5-N6-C7 -19°; C5-N6-C7-C8 166°; N6 on C7 axial | 0.142